Enthalpies of isomers (computed, isolated molecules, 298.15 K, ±1 kJ/mol):

**C7H8OS**

isomer: ΔH relative to the lowest isomer listed (kJ/mol)
C#C/C=C/C=C/[S@](C)=O: 0
C#C/C=C\C=C\[S@](C)=O: 1
C#C/C=C\C=C/[S@](C)=O: 9
C#C/C=C/C=C\[S@](C)=O: 12

**C14H23BrF2O3**

COC(=O)C[C@H](Br)O[C@@H]1CCC[C@H](C(F)(F)C(C)C)C1: 0
COC(=O)C[C@H](Br)O[C@H]1CCC[C@H](C(F)(F)C(C)C)C1: 3
COC(=O)C[C@H](Br)O[C@@H]1CCC[C@@H](C(F)(F)C(C)C)C1: 7
COC(=O)C[C@H](Br)O[C@H]1CCC[C@@H](C(F)(F)C(C)C)C1: 12

**C8H17N3O2S**

O=S(=O)([C@H]1CCCN1)[C@H]1CCNCN1: 0
O=S(=O)([C@H]1CCCN1)[C@@H]1CCNCN1: 2